Calculated conformers (gas phase, atoms numbered as in the SMILES, hydrogens last, ±0.1 kcal/mol)

C[S@](=O)[C@H](O)[C@H](O)C=O

conformer: shape | energy above the lowest (kcal/mol)
1: C1-S2-C4-O5 77°; S2-C4-O5-H14 30°; S2-C4-C6-O7 -48°; C4-C6-O7-H16 -122°; C4-C6-C8-O9 122°; hydrogen bond O5-H···O3 1.90 Å; hydrogen bond O7-H···O9 2.03 Å | 0.00
2: C1-S2-C4-O5 -65°; S2-C4-O5-H14 -82°; S2-C4-C6-O7 76°; C4-C6-O7-H16 -129°; C4-C6-C8-O9 128°; hydrogen bond O5-H···O7 2.12 Å; hydrogen bond O7-H···O9 1.98 Å | 1.18
3: C1-S2-C4-O5 -129°; S2-C4-O5-H14 -80°; S2-C4-C6-O7 66°; C4-C6-O7-H16 -73°; C4-C6-C8-O9 -43°; hydrogen bond O5-H···O7 2.27 Å; hydrogen bond O7-H···O3 1.96 Å | 1.32
4: C1-S2-C4-O5 -71°; S2-C4-O5-H14 -155°; S2-C4-C6-O7 -70°; C4-C6-O7-H16 48°; C4-C6-C8-O9 -41°; hydrogen bond O5-H···O9 1.89 Å; hydrogen bond O7-H···O3 1.87 Å | 1.52

C[S@](=O)[C@@H](O)[C@H](O)C=O

1: C1-S2-C4-O5 77°; S2-C4-O5-H14 26°; S2-C4-C6-O7 70°; C4-C6-O7-H16 -128°; C4-C6-C8-O9 126°; hydrogen bond O5-H···O3 1.88 Å; hydrogen bond O7-H···O9 2.02 Å | 0.00
2: C1-S2-C4-O5 44°; S2-C4-O5-H14 83°; S2-C4-C6-O7 -78°; C4-C6-O7-H16 61°; C4-C6-C8-O9 -47°; hydrogen bond O5-H···O7 2.11 Å; hydrogen bond O7-H···O3 1.91 Å | 0.10
3: C1-S2-C4-O5 -10°; S2-C4-O5-H14 80°; S2-C4-C6-O7 62°; C4-C6-O7-H16 -71°; C4-C6-C8-O9 -41°; hydrogen bond O5-H···O9 1.93 Å; hydrogen bond O7-H···O3 1.95 Å | 0.68
4: C1-S2-C4-O5 143°; S2-C4-O5-H14 -33°; S2-C4-C6-O7 64°; C4-C6-O7-H16 -134°; C4-C6-C8-O9 130°; hydrogen bond O5-H···O3 1.96 Å; hydrogen bond O7-H···O9 2.01 Å | 0.90
5: C1-S2-C4-O5 86°; S2-C4-O5-H14 21°; S2-C4-C6-O7 -162°; C4-C6-O7-H16 42°; C4-C6-C8-O9 -22°; hydrogen bond O5-H···O3 1.82 Å; hydrogen bond O7-H···O5 2.20 Å | 1.72

C[S@](=O)[C@@H](O)[C@@H](O)C=O

1: C1-S2-C4-O5 78°; S2-C4-O5-H14 27°; S2-C4-C6-O7 64°; C4-C6-O7-H16 123°; C4-C6-C8-O9 -122°; hydrogen bond O5-H···O3 1.87 Å; hydrogen bond O7-H···O9 2.02 Å | 0.00
2: C1-S2-C4-O5 144°; S2-C4-O5-H14 -32°; S2-C4-C6-O7 62°; C4-C6-O7-H16 124°; C4-C6-C8-O9 -122°; hydrogen bond O5-H···O3 1.95 Å; hydrogen bond O7-H···O9 2.01 Å | 0.54
3: C1-S2-C4-O5 37°; S2-C4-O5-H14 87°; S2-C4-C6-O7 -75°; C4-C6-O7-H16 59°; C4-C6-C8-O9 44°; hydrogen bond O5-H···O7 2.12 Å; hydrogen bond O7-H···O3 1.85 Å | 1.59
4: C1-S2-C4-O5 112°; S2-C4-O5-H14 -6°; S2-C4-C6-O7 -62°; C4-C6-O7-H16 -48°; C4-C6-C8-O9 28°; hydrogen bond O5-H···O3 1.76 Å | 2.31

C=CCCOCOCS(C)(=O)=O

1: C1-C2-C3-C4 -109°; C2-C3-C4-O5 -176°; C3-C4-O5-C6 -170°; C4-O5-C6-O7 73°; O5-C6-O7-C8 62° | 0.00
2: C1-C2-C3-C4 -4°; C2-C3-C4-O5 64°; C3-C4-O5-C6 78°; C4-O5-C6-O7 69°; O5-C6-O7-C8 67° | 1.28
3: C1-C2-C3-C4 -1°; C2-C3-C4-O5 66°; C3-C4-O5-C6 172°; C4-O5-C6-O7 -71°; O5-C6-O7-C8 -75° | 1.31
4: C1-C2-C3-C4 111°; C2-C3-C4-O5 61°; C3-C4-O5-C6 -174°; C4-O5-C6-O7 68°; O5-C6-O7-C8 51° | 1.92
5: C1-C2-C3-C4 -119°; C2-C3-C4-O5 -63°; C3-C4-O5-C6 180°; C4-O5-C6-O7 -70°; O5-C6-O7-C8 152° | 2.01

CO[C@H]1CCC=C[C@H]1c1ccc(Cl)cc1

1: C1-O2-C3-C4 76°; C7-C8-C9-C10 -150° | 0.00
2: C1-O2-C3-C4 76°; C7-C8-C9-C10 -142° | 0.15
3: C1-O2-C3-C4 172°; C7-C8-C9-C10 -77° | 2.11
4: C1-O2-C3-C4 -50°; C7-C8-C9-C10 -150° | 5.83
5: C1-O2-C3-C4 -90°; C7-C8-C9-C10 -50° | 6.64

CO[C@H]1CCC=C[C@@H]1c1ccc(Cl)cc1

1: C1-O2-C3-C4 85°; C7-C8-C9-C10 -42° | 0.00
2: C1-O2-C3-C4 125°; C7-C8-C9-C10 -43° | 0.47
3: C1-O2-C3-C4 132°; C7-C8-C9-C10 -47° | 0.54
4: C1-O2-C3-C4 67°; C7-C8-C9-C10 151° | 0.65
5: C1-O2-C3-C4 159°; C7-C8-C9-C10 -29° | 0.67